# Bond lengths and angles of Cc1ccc(CC(=O)[C@@H](O)CCO)cc1 (calculated, isolated molecules, atoms numbered as in the SMILES, hydrogens last)

bond: length (Å)
C1-C2: 1.503
C2:C3: 1.392
C3:C4: 1.392
C4:C5: 1.391
C5-C6: 1.508
C6-C7: 1.511
C7=O8: 1.214
C7-C9: 1.525
C9-O10: 1.405
C9-C11: 1.527
C11-C12: 1.511
C12-O13: 1.426
C5:C14: 1.396
C14:C15: 1.388
C15:C2: 1.396
C1-H16: 1.091
C1-H17: 1.089
C1-H18: 1.088
C3-H19: 1.083
C4-H20: 1.083
C6-H21: 1.089
C6-H22: 1.089
C9-H23: 1.097
O10-H24: 0.968
C11-H25: 1.090
C11-H26: 1.091
C12-H27: 1.092
C12-H28: 1.091
O13-H29: 0.958
C14-H30: 1.083
C15-H31: 1.082

angle: value (degrees)
C1-C2-C3: 121.2
C1-C2-C15: 120.7
C3-C2-C15: 118.1
C2-C3-C4: 121.0
C3-C4-C5: 120.8
C4-C5-C6: 121.4
C4-C5-C14: 118.4
C6-C5-C14: 120.2
C5-C6-C7: 111.9
C6-C7-O8: 122.1
C6-C7-C9: 118.9
O8-C7-C9: 118.8
C7-C9-O10: 109.4
C7-C9-C11: 114.3